# Computed enthalpies of isomers (gas phase, 298.15 K, from a machine-learned potential, ±0.19 kcal/mol)

## C6H9Br

isomer: relative enthalpy (kcal/mol)
C=C(C)/C(C)=C\Br: 3.5
C=C(C)/C(C)=C/Br: 0.0

## C9H17NS

CC[C@]12CCS[C@H]1CCNC2: 2.3
CC[C@]12CCS[C@@H]1CCNC2: 0.0